## Computed bond strengths (isolated molecules, 298.15 K, some bonds left out, ±1.8 kJ/mol)

### Oc1ccccc1

| bond | radicals formed | bond dissociation enthalpy (kJ/mol) |
| --- | --- | --- |
| C-O | [OH] + [c]1ccccc1 | 466 |
| O-H | [O]c1ccccc1 + [H] | 367 |
| C-H | Oc1[c]cccc1 + [H] | 474 |
| C-H | Oc1c[c]ccc1 + [H] | 471 |
| C-H | Oc1cc[c]cc1 + [H] | 476 |

### C=CC=C(C)OC

| bond | radicals formed | bond dissociation enthalpy (kJ/mol) |
| --- | --- | --- |
| C-C | [CH]=C + [CH]=C(C)OC | 486 |
| C-C | C=CC=[C]OC + [CH3] | 429 |
| C-O | C=CC=[C]C + C[O] | 418 |
| C-H | [CH]=CC=C(C)OC + [H] | 468 |
| C-H | C=[C]C=C(C)OC + [H] | 427 |
| C-H | C=C[C]=C(C)OC + [H] | 433 |
| C-H | [CH2]C(=CC=C)OC + [H] | 348 |
| C-H | [CH2]OC(C)=CC=C + [H] | 410 |

### OCCC1C=C1

| bond | radicals formed | bond dissociation enthalpy (kJ/mol) |
| --- | --- | --- |
| C-O | [OH] + [CH2]CC1C=C1 | 395 |
| C-C | [CH2]O + [CH2]C1C=C1 | 344 |
| C-C | [CH2]CO + [CH]1C=C1 | 378 |
| O-H | [O]CCC1C=C1 + [H] | 443 |
| C-H | O[CH]CC1C=C1 + [H] | 397 |
| C-H | OC[CH]C1C=C1 + [H] | 401 |
| C-H | OCC[C]1C=C1 + [H] | 413 |
| C-H | OCCC1[C]=C1 + [H] | 448 |